Bond lengths and angles, calculated (gas phase, atoms numbered as in the SMILES, hydrogens last)

C=C[C@H](O)/C=C/C1CCC1

bond	length (Å)
C1=C2	1.330
C2-C3	1.499
C3-O4	1.422
C3-C5	1.501
C5=C6	1.335
C6-C7	1.484
C7-C8	1.551
C8-C9	1.543
C9-C10	1.543
C10-C7	1.550

angle	value (degrees)
C1-C2-C3	124.6
C2-C3-O4	108.6
C2-C3-C5	111.0
O4-C3-C5	110.8
C3-C5-C6	123.8
C5-C6-C7	125.1
C6-C7-C8	118.7
C6-C7-C10	118.9
C8-C7-C10	87.4
C7-C8-C9	88.4
C8-C9-C10	87.9
C9-C10-C7	88.5

C=C[C@H](O)/C=C\C1CCC1

bond	length (Å)
C1=C2	1.330
C2-C3	1.499
C3-O4	1.423
C3-C5	1.502
C5=C6	1.338
C6-C7	1.487
C7-C8	1.551
C8-C9	1.543
C9-C10	1.543
C10-C7	1.552

angle	value (degrees)
C1-C2-C3	124.6
C2-C3-O4	108.6
C2-C3-C5	110.5
O4-C3-C5	110.2
C3-C5-C6	126.8
C5-C6-C7	128.2
C6-C7-C8	118.1
C6-C7-C10	118.1
C8-C7-C10	87.4
C7-C8-C9	88.5
C8-C9-C10	88.0
C9-C10-C7	88.5